**Conformers (calculated, isolated molecules, atoms numbered as in the SMILES, hydrogens last, ±0.4 kJ/mol)**

O=CCOC(=O)/C=C\[N+](=O)[O-]:

conformer	shape	relative energy (kJ/mol)
1	O1-C2-C3-O4 0°; C2-C3-O4-C5 76°; C3-O4-C5-O6 1°; O4-C5-C7-C8 -86°; C7-C8-N9-O10 176°	0.0
2	O1-C2-C3-O4 179°; C2-C3-O4-C5 -69°; C3-O4-C5-O6 -2°; O4-C5-C7-C8 -87°; C7-C8-N9-O10 178°	2.1

C=C(C)/C=C/C=C=O:

conformer	shape	relative energy (kJ/mol)
1	C1-C2-C4-C5 180°; C4-C5-C6-C7 -180°	0.0
2	C1-C2-C4-C5 180°; C4-C5-C6-C7 0°	6.2
3	C1-C2-C4-C5 -34°; C4-C5-C6-C7 178°	12.7
4	C1-C2-C4-C5 -34°; C4-C5-C6-C7 -18°	18.5

C=C(C)/C=C\C=C=O:

conformer	shape	relative energy (kJ/mol)
1	C1-C2-C4-C5 -180°; C4-C5-C6-C7 180°	0.0
2	C1-C2-C4-C5 -46°; C4-C5-C6-C7 179°	0.8
3	C1-C2-C4-C5 -51°; C4-C5-C6-C7 -6°	7.6
4	C1-C2-C4-C5 -170°; C4-C5-C6-C7 44°	12.2

C=CC/C=C/C=C=O:

conformer	shape	relative energy (kJ/mol)
1	C1-C2-C3-C4 -116°; C2-C3-C4-C5 -117°; C4-C5-C6-C7 180°	0.0
2	C1-C2-C3-C4 9°; C2-C3-C4-C5 -116°; C4-C5-C6-C7 -180°	0.6
3	C1-C2-C3-C4 -117°; C2-C3-C4-C5 12°; C4-C5-C6-C7 179°	0.9
4	C1-C2-C3-C4 122°; C2-C3-C4-C5 -118°; C4-C5-C6-C7 -180°	2.4
5	C1-C2-C3-C4 -117°; C2-C3-C4-C5 -117°; C4-C5-C6-C7 1°	6.3

CC(=O)C/C=C/C=C=O:

conformer	shape	relative energy (kJ/mol)
1	C1-C2-C4-C5 84°; C2-C4-C5-C6 -114°; C5-C6-C7-C8 179°	0.0
2	C1-C2-C4-C5 170°; C2-C4-C5-C6 -127°; C5-C6-C7-C8 -180°	0.4
3	C1-C2-C4-C5 -65°; C2-C4-C5-C6 -102°; C5-C6-C7-C8 180°	2.8
4	C1-C2-C4-C5 -81°; C2-C4-C5-C6 -21°; C5-C6-C7-C8 -179°	4.4
5	C1-C2-C4-C5 179°; C2-C4-C5-C6 -127°; C5-C6-C7-C8 14°	7.4

CC(=O)C/C=C\C=C=O:

conformer	shape	relative energy (kJ/mol)
1	C1-C2-C4-C5 -75°; C2-C4-C5-C6 -73°; C5-C6-C7-C8 -176°	0.0
2	C1-C2-C4-C5 -79°; C2-C4-C5-C6 105°; C5-C6-C7-C8 -179°	3.5
3	C1-C2-C4-C5 -175°; C2-C4-C5-C6 175°; C5-C6-C7-C8 -179°	4.8
4	C1-C2-C4-C5 179°; C2-C4-C5-C6 -156°; C5-C6-C7-C8 -27°	8.1